Vibrations, computed (gas phase, harmonic)

C/N=C(/O)Cc1ccc([N+](=O)[O-])cc1, C9H10N2O3

Frequencies (harmonic, cm-1): 14, 31, 54, 63, 90, 139, 191, 260, 279, 309, 363, 375, 417, 454, 491, 528, 540, 583, 627, 641, 688, 720, 758, 828, 840, 851, 874, 899, 946, 985, 998, 1036, 1063, 1116, 1134, 1135, 1141, 1164, 1199, 1226, 1286, 1318, 1337, 1347, 1387, 1395, 1447, 1451, 1489, 1497, 1521, 1535, 1586, 1649, 1656, 1766, 3022, 3080, 3092, 3118, 3139, 3187, 3200, 3235, 3235, 3763
Zero-point energy: 489 kJ/mol
Entropy at 298.15 K (vibrations below 60 cm^-1 counted as 60): 478.5 J/(mol K)
Rotational constants (GHz): 1.636, 0.330, 0.297

C/N=C(\O)Cc1ccc([N+](=O)[O-])cc1, C9H10N2O3

Frequencies (harmonic, cm-1): 14, 35, 51, 55, 125, 132, 198, 238, 280, 297, 331, 379, 417, 418, 456, 493, 529, 599, 639, 647, 690, 733, 771, 828, 852, 859, 874, 899, 943, 985, 998, 1037, 1051, 1104, 1118, 1134, 1151, 1164, 1198, 1226, 1252, 1319, 1334, 1345, 1382, 1387, 1440, 1450, 1481, 1506, 1525, 1535, 1585, 1649, 1656, 1750, 2990, 3049, 3074, 3141, 3141, 3190, 3193, 3234, 3235, 3811
Zero-point energy: 488 kJ/mol
Entropy at 298.15 K (vibrations below 60 cm^-1 counted as 60): 479.0 J/(mol K)
Rotational constants (GHz): 1.777, 0.304, 0.286

O=C(Cc1ccnc2cn[nH]c12)c1ncc[nH]1, C11H9N5O

Frequencies (harmonic, cm-1): 30, 52, 84, 117, 149, 172, 205, 219, 240, 294, 377, 472, 486, 521, 550, 574, 586, 606, 626, 645, 678, 693, 702, 722, 780, 785, 813, 850, 870, 886, 889, 932, 945, 950, 970, 976, 1046, 1086, 1096, 1101, 1105, 1142, 1183, 1213, 1236, 1264, 1306, 1323, 1338, 1342, 1376, 1408, 1431, 1437, 1466, 1478, 1494, 1509, 1546, 1571, 1625, 1654, 1734, 3070, 3135, 3172, 3194, 3264, 3267, 3290, 3538, 3648
Zero-point energy: 518 kJ/mol
Entropy at 298.15 K (vibrations below 60 cm^-1 counted as 60): 471.5 J/(mol K)
Rotational constants (GHz): 0.846, 0.370, 0.281

COC(=O)c1cccc(/C=C\CN(C)C)c1, C13H17NO2

Frequencies (harmonic, cm-1): 22, 44, 46, 52, 112, 118, 120, 161, 191, 209, 217, 259, 274, 290, 341, 357, 389, 404, 422, 435, 446, 484, 522, 556, 675, 679, 703, 733, 782, 802, 838, 884, 916, 943, 954, 980, 1006, 1011, 1016, 1017, 1056, 1068, 1082, 1107, 1123, 1136, 1180, 1184, 1186, 1208, 1214, 1227, 1253, 1298, 1309, 1317, 1339, 1346, 1376, 1441, 1443, 1463, 1469, 1480, 1488, 1492, 1496, 1505, 1506, 1509, 1518, 1521, 1631, 1650, 1695, 1778, 2936, 2939, 2943, 3037, 3066, 3076, 3081, 3124, 3130, 3146, 3148, 3167, 3176, 3179, 3199, 3216, 3223
Zero-point energy: 731 kJ/mol
Entropy at 298.15 K (vibrations below 60 cm^-1 counted as 60): 537.8 J/(mol K)
Rotational constants (GHz): 0.663, 0.312, 0.234